# Conformers (computed, gas phase, atoms numbered as in the SMILES, hydrogens last, machine-learned potential, ±0.4 kJ/mol)

## CO[C@H]1C[C@@H]1C(C)=O

conformer	shape	relative energy (kJ/mol)
1	C1-O2-C3-C4 -154°; C4-C5-C6-C7 153°	0.0
2	C1-O2-C3-C4 84°; C4-C5-C6-C7 151°	2.7

## CO[C@H]1C[C@H]1C(C)C

conformer	shape	relative energy (kJ/mol)
1	C1-O2-C3-C4 81°; C4-C5-C6-C7 153°	0.0
2	C1-O2-C3-C4 -161°; C4-C5-C6-C7 171°	4.3
3	C1-O2-C3-C4 81°; C4-C5-C6-C7 16°	10.5
4	C1-O2-C3-C4 81°; C4-C5-C6-C7 -113°	11.4